**Conformers (calculated, isolated molecules, atoms numbered as in the SMILES, hydrogens last, ±0.1 kcal/mol)**

**O[C@H](C1CC1)[C@@H](O)CCc1ccccc1**

| conformer | shape | ΔE (kcal/mol) |
| --- | --- | --- |
| 1 | H16-O1-C2-C3 -38°; O1-C2-C3-C4 76°; O1-C2-C6-O7 59°; C2-C6-O7-H24 -49°; C2-C6-C8-C9 177°; hydrogen bond O7-H···O1 2.22 Å | 0.00 |
| 2 | H16-O1-C2-C3 78°; O1-C2-C3-C4 71°; O1-C2-C6-O7 58°; C2-C6-O7-H24 -172°; C2-C6-C8-C9 162°; hydrogen bond O1-H···O7 2.18 Å | 1.79 |
| 3 | H16-O1-C2-C3 84°; O1-C2-C3-C4 73°; O1-C2-C6-O7 55°; C2-C6-O7-H24 78°; C2-C6-C8-C9 175°; hydrogen bond O1-H···O7 2.21 Å | 2.56 |
| 4 | H16-O1-C2-C3 54°; O1-C2-C3-C4 74°; O1-C2-C6-O7 -180°; C2-C6-O7-H24 -48°; C2-C6-C8-C9 177° | 2.77 |
| 5 | H16-O1-C2-C3 91°; O1-C2-C3-C4 -37°; O1-C2-C6-O7 55°; C2-C6-O7-H24 63°; C2-C6-C8-C9 169°; hydrogen bond O1-H···O7 2.19 Å | 3.13 |

**O=C(/C=C(/O)C1CCC1)Cc1cccs1**

| conformer | shape | ΔE (kcal/mol) |
| --- | --- | --- |
| 1 | O1-C2-C3-C4 -5°; C3-C4-O5-H17 -2°; C3-C4-C6-C7 -135°; O1-C2-C10-C11 -134°; C2-C10-C11-C12 -112° | 0.00 |
| 2 | O1-C2-C3-C4 -5°; C3-C4-O5-H17 -2°; C3-C4-C6-C7 121°; O1-C2-C10-C11 -125°; C2-C10-C11-C12 61° | 0.09 |
| 3 | O1-C2-C3-C4 -8°; C3-C4-O5-H17 -1°; C3-C4-C6-C7 99°; O1-C2-C10-C11 118°; C2-C10-C11-C12 -68° | 0.27 |
| 4 | O1-C2-C3-C4 6°; C3-C4-O5-H17 -177°; C3-C4-C6-C7 171°; O1-C2-C10-C11 120°; C2-C10-C11-C12 113° | 0.86 |
| 5 | O1-C2-C3-C4 5°; C3-C4-O5-H17 2°; C3-C4-C6-C7 174°; O1-C2-C10-C11 116°; C2-C10-C11-C12 -59° | 1.53 |

**O=C(/C=C(\O)C1CCC1)Cc1cccs1**

| conformer | shape | ΔE (kcal/mol) |
| --- | --- | --- |
| 1 | O1-C2-C3-C4 -1°; C3-C4-O5-H17 0°; C3-C4-C6-C7 125°; O1-C2-C10-C11 -113°; C2-C10-C11-C12 69°; hydrogen bond O5-H···O1 1.66 Å | 0.00 |
| 2 | O1-C2-C3-C4 0°; C3-C4-O5-H17 0°; C3-C4-C6-C7 112°; O1-C2-C10-C11 131°; C2-C10-C11-C12 109°; hydrogen bond O5-H···O1 1.66 Å | 0.24 |
| 3 | O1-C2-C3-C4 0°; C3-C4-O5-H17 0°; C3-C4-C6-C7 113°; O1-C2-C10-C11 113°; C2-C10-C11-C12 -66°; hydrogen bond O5-H···O1 1.67 Å | 0.46 |
| 4 | O1-C2-C3-C4 1°; C3-C4-O5-H17 0°; C3-C4-C6-C7 118°; O1-C2-C10-C11 108°; C2-C10-C11-C12 -65°; hydrogen bond O5-H···O1 1.66 Å | 0.49 |
| 5 | O1-C2-C3-C4 0°; C3-C4-O5-H17 0°; C3-C4-C6-C7 -133°; O1-C2-C10-C11 -105°; C2-C10-C11-C12 68°; hydrogen bond O5-H···O1 1.65 Å | 0.98 |

**CCOc1ccc2c([C@@H](O)NCc3ccncn3)cncc2c1**

| conformer | shape | ΔE (kcal/mol) |
| --- | --- | --- |
| 1 | C1-C2-O3-C4 -179°; C2-O3-C4-C5 -180°; C7-C8-C9-O10 168°; C8-C9-O10-H32 -161°; C8-C9-N11-C12 -168°; hydrogen bond O10-H···N18 2.13 Å | 0.00 |
| 2 | C1-C2-O3-C4 178°; C2-O3-C4-C5 -180°; C7-C8-C9-O10 164°; C8-C9-O10-H32 -64°; C8-C9-N11-C12 -179° | 2.35 |
| 3 | C1-C2-O3-C4 -179°; C2-O3-C4-C5 179°; C7-C8-C9-O10 74°; C8-C9-O10-H32 51°; C8-C9-N11-C12 76° | 2.86 |
| 4 | C1-C2-O3-C4 -180°; C2-O3-C4-C5 179°; C7-C8-C9-O10 -54°; C8-C9-O10-H32 -54°; C8-C9-N11-C12 -180° | 3.38 |
| 5 | C1-C2-O3-C4 78°; C2-O3-C4-C5 -177°; C7-C8-C9-O10 167°; C8-C9-O10-H32 -63°; C8-C9-N11-C12 179° | 3.70 |

**CC(C)c1nc(C(C)(C)C)co1**

| conformer | shape | ΔE (kcal/mol) |
| --- | --- | --- |
| 1 | C1-C2-C4-N5 113°; N5-C6-C7-C8 179° | 0.00 |
| 2 | C1-C2-C4-N5 118°; N5-C6-C7-C8 -180° | 0.24 |
| 3 | C1-C2-C4-N5 61°; N5-C6-C7-C8 59° | 0.50 |

**CO[C@@H](C(=O)c1nnco1)[N+](=O)[O-]**

| conformer | shape | ΔE (kcal/mol) |
| --- | --- | --- |
| 1 | C1-O2-C3-C4 162°; O2-C3-C4-O5 96°; C3-C4-C6-N7 -9°; O2-C3-N11-O12 175° | 0.00 |
| 2 | C1-O2-C3-C4 -50°; O2-C3-C4-O5 71°; C3-C4-C6-N7 -4°; O2-C3-N11-O12 5° | 1.38 |
| 3 | C1-O2-C3-C4 -51°; O2-C3-C4-O5 64°; C3-C4-C6-N7 -1°; O2-C3-N11-O12 -173° | 1.41 |
| 4 | C1-O2-C3-C4 -70°; O2-C3-C4-O5 10°; C3-C4-C6-N7 11°; O2-C3-N11-O12 -117° | 1.90 |
| 5 | C1-O2-C3-C4 163°; O2-C3-C4-O5 4°; C3-C4-C6-N7 11°; O2-C3-N11-O12 79° | 2.00 |